Calculated tautomeric equilibria (isolated molecules, 298.15 K, ±0.5 kcal/mol)

tautomer A: tautomer B, ΔH (A to B) (kcal/mol), ΔG (A to B) (kcal/mol)
CC(=O)Nc1ccc(F)cn1: C=C(O)Nc1ccc(F)cn1, 22.7, 23.5
CC(=O)Nc1ccc(F)cn1: CC(=O)N=c1ccc(F)c[nH]1, 10.5, 11.1
CC(=O)Nc1ccc(F)cn1: C=C(O)N=c1ccc(F)c[nH]1, 36.2, 37.2
CC(=O)Nc1ccc(F)cn1: CC(O)=Nc1ccc(F)cn1, 6.3, 7.3
CC(=O)Nc1ccc(F)nc1: C=C(O)Nc1ccc(F)nc1, 24.3, 25.0
CC(=O)Nc1ccc(F)nc1: CC(O)=Nc1ccc(F)nc1, 9.6, 10.2